# Geometry (calculated, gas phase, Å, at the energy minimum)

## NC(=O)c1cccc(/C=N\O)c1, C8H8N2O2

20
NC(=O)c1cccc(/C=N\O)c1
H -0.755 0.109 3.007
C -0.151 0.043 -0.321
N -2.912 -0.733 -0.194
C -2.325 -0.269 0.945
H 2.953 0.610 0.910
H 3.114 0.613 -1.344
H -2.365 -1.139 -0.927
N 1.841 0.186 -2.768
H 1.711 0.507 3.036
H -0.664 -0.046 -1.262
H 0.531 -0.243 -4.003
C -0.848 -0.023 0.881
O 0.513 -0.152 -3.048
C 1.231 0.269 -0.324
C 1.886 0.433 0.902
H -3.876 -1.001 -0.118
C -0.181 0.150 2.092
C 2.075 0.360 -1.520
C 1.188 0.375 2.100
O -2.965 -0.049 1.956

Rotational constants (GHz): 1.470, 0.668, 0.461

## O=Cc1cccc(/C=C/C[N+](=O)[O-])c1, C10H9NO3

23
O=Cc1cccc(/C=C/C[N+](=O)[O-])c1
C -0.702 -1.591 2.675
O 1.520 3.718 -3.109
C 1.031 -3.318 2.273
H -1.582 1.100 0.826
C 0.635 -1.453 0.670
C -0.340 1.310 -1.614
C 0.307 -2.096 1.864
O 1.921 -3.827 1.632
C -1.382 -0.437 2.292
H 0.704 -3.757 3.233
C -0.044 -0.306 0.271
H 1.426 -1.869 0.060
H 1.216 -0.072 -1.474
C 0.325 0.327 -1.000
O -0.493 4.039 -2.364
H 1.020 1.402 -3.284
H -0.951 -2.093 3.601
C 0.110 1.866 -2.921
H -2.161 -0.031 2.921
C -1.055 0.198 1.104
H -0.673 1.815 -3.675
N 0.409 3.334 -2.786
H -1.240 1.740 -1.197

Rotational constants (GHz): 1.707, 0.255, 0.228

## Cc1ccc(N)c(CCC2CCCC2)c1Cl, C14H20ClN

36
Cc1ccc(N)c(CCC2CCCC2)c1Cl
H -0.639 -0.967 -1.356
C -2.858 0.519 0.887
C -4.117 1.385 0.806
C -3.610 2.812 0.487
H -2.288 0.941 -1.133
H -1.796 3.283 -0.679
C -2.114 2.655 0.152
Cl 1.428 -0.550 -2.872
C 3.858 -1.945 -0.063
H 5.283 -1.774 -2.232
H -4.712 1.346 1.717
N 0.875 -1.716 2.097
H -0.857 -1.380 0.330
H -4.156 3.234 -0.355
C 1.704 -1.609 0.972
H 4.347 -0.425 -2.888
C 3.386 -1.504 -1.295
H 4.894 -2.247 0.022
C 3.040 -1.993 1.055
C 1.175 -1.180 -0.256
H -3.059 -0.534 0.692
H -1.504 2.929 1.017
H -2.408 0.595 1.883
C 2.043 -1.126 -1.348
H 3.908 -2.071 -3.302
H -0.085 0.941 0.967
H 0.151 -1.018 2.150
C -1.913 1.164 -0.127
H -3.755 3.486 1.329
H 0.146 1.304 -0.730
C -0.464 0.718 -0.038
H -4.750 1.024 -0.006
C 4.282 -1.440 -2.496
C -0.265 -0.767 -0.352
H 1.389 -1.760 2.961
H 3.438 -2.333 2.003

Rotational constants (GHz): 0.887, 0.235, 0.198

## CC(=O)C[C@@H]1CC[C@@H](C2CCC2)C1=O, C12H18O2

32
CC(=O)C[C@@H]1CC[C@@H](C2CCC2)C1=O
C 0.288 -1.280 2.566
C 0.682 0.086 0.480
C 1.416 1.043 -2.558
H 0.342 0.843 2.403
C -1.510 0.273 1.480
H -2.011 -0.655 1.209
H -0.229 -1.331 3.527
H 0.747 1.661 -4.637
C 0.825 2.008 -3.610
H 1.205 0.004 -2.811
H -2.051 0.727 2.309
H -2.360 1.245 -0.302
H 0.776 2.438 -1.020
H 2.465 1.134 -2.293
H -0.312 -3.880 3.419
C 0.231 -3.843 2.475
H -0.073 -4.667 1.837
C -0.272 0.623 -0.574
H -1.164 1.278 -3.074
H 1.292 -3.929 2.708
C 0.369 1.574 -1.554
H -1.173 2.211 0.571
H -0.629 -0.264 -1.110
C -0.024 -2.534 1.777
H -0.999 3.002 -2.680
O -0.437 -2.485 0.638
H 1.358 -1.306 2.791
O 1.846 -0.194 0.317
C -0.044 -0.001 1.821
H 1.339 2.968 -3.596
C -0.466 2.057 -2.763
C -1.426 1.195 0.255

Rotational constants (GHz): 1.452, 0.380, 0.349

## CC(=O)C[C@@H]1CC[C@H](C2CCC2)C1=O, C12H18O2

32
CC(=O)C[C@@H]1CC[C@H](C2CCC2)C1=O
C 0.880 -1.230 1.261
H -0.378 2.484 -3.919
C 2.043 0.767 0.601
H -1.442 0.236 -2.324
H 0.263 0.757 1.842
H 1.705 0.204 2.697
H -2.759 -2.340 3.069
C -0.306 -1.962 1.857
H 1.775 -1.841 1.431
H 2.108 0.061 -1.489
H 1.647 2.306 -2.465
H -0.326 -2.993 1.495
H 3.065 0.394 0.689
H -0.409 1.379 -0.398
H -1.388 2.743 -2.485
C -2.860 -2.092 2.013
C -1.647 -1.348 1.518
C 1.187 0.190 1.739
H -3.751 -1.495 1.848
C -0.493 0.747 -2.464
H 0.760 3.372 -1.354
H 2.087 1.855 0.618
C -0.503 2.238 -2.867
H -0.225 -2.023 2.945
H -2.945 -3.031 1.464
C 1.393 0.233 -0.682
C 0.707 2.450 -1.929
C 0.294 1.151 -1.200
H 0.133 0.158 -3.135
O -1.744 -0.329 0.869
O 0.334 -1.941 -0.991
C 0.794 -1.100 -0.256

Rotational constants (GHz): 1.075, 0.497, 0.424

## C=C[C@@H](CC(C)=O)OC/C=C\Cc1ccccc1, C16H20O2

38
C=C[C@@H](CC(C)=O)OC/C=C\Cc1ccccc1
H -0.833 -0.223 4.306
C 2.346 1.529 1.668
H -1.674 1.322 1.145
C -0.445 0.624 3.761
C -1.134 -3.451 -2.579
H -0.656 1.610 4.157
H -1.482 -4.240 -3.231
C -0.251 -1.417 -0.910
H -3.037 -2.457 -2.523
C -1.107 2.034 0.543
H 3.225 -0.095 -1.303
C 0.182 -3.447 -2.132
H 2.829 1.328 2.623
O 2.688 -0.753 1.075
H -2.355 1.103 -2.561
C 0.623 -2.427 -1.292
H 0.860 -4.233 -2.435
O 0.279 1.702 0.569
C 2.687 0.402 0.705
C 2.995 0.787 -0.714
H 0.096 -0.614 -0.273
C -2.516 -0.320 -0.896
H -3.534 -0.579 -1.193
H 2.702 2.480 1.274
C 0.834 1.628 1.879
H 3.835 1.483 -0.735
H 0.488 -0.519 2.261
H -1.243 3.028 0.983
H 2.130 1.306 -1.127
H 0.610 2.554 2.423
C -2.010 -2.443 -2.182
H -1.284 2.900 -1.469
H -2.504 -0.262 0.192
H 1.640 -2.414 -0.924
C -1.539 2.023 -0.887
C 0.275 0.469 2.651
C -2.143 1.003 -1.502
C -1.578 -1.419 -1.344

Rotational constants (GHz): 0.543, 0.305, 0.247